**Enthalpies of homolysis, computed (gas phase, 298.15 K, from a machine-learned potential, ±2 kJ/mol)**

**NC(=O)c1ncc(O)cn1**

bond,radicals formed,enthalpy of homolysis (kJ/mol)
C-N,[NH2] (amino radical) + O=[C]c1ncc(O)cn1,431
C-C,N[C]=O + Oc1cn[c]nc1,409
C-O,NC(=O)c1nc[c]cn1 + [OH] (hydroxyl radical),470
N-H,[NH]C(=O)c1ncc(O)cn1 + [H] (hydrogen atom),483
C-H,NC(=O)c1n[c]c(O)cn1 + [H] (hydrogen atom),440
O-H,NC(=O)c1ncc([O])cn1 + [H] (hydrogen atom),378

**NC(=O)c1ncc([N+](=O)[O-])cn1**

bond,radicals formed,enthalpy of homolysis (kJ/mol)
C-N,[NH2] (amino radical) + O=[C]c1ncc([N+](=O)[O-])cn1,425
C-C,N[C]=O + O=[N+]([O-])c1cn[c]nc1,403
N-H,[NH]C(=O)c1ncc([N+](=O)[O-])cn1 + [H] (hydrogen atom),485
C-H,NC(=O)c1n[c]c([N+](=O)[O-])cn1 + [H] (hydrogen atom),456
C-N,NC(=O)c1nc[c]cn1 + O=[N+][O-],293

**NCc1cnc(C2CC2)nc1**

bond,radicals formed,enthalpy of homolysis (kJ/mol)
C-N,[NH2] (amino radical) + [CH2]c1cnc(C2CC2)nc1,307
C-C,[CH2]N + [c]1cnc(C2CC2)nc1,407
C-C,NCc1cn[c]nc1 + [CH]1CC1,475
N-H,[NH]Cc1cnc(C2CC2)nc1 + [H] (hydrogen atom),423
C-H,N[CH]c1cnc(C2CC2)nc1 + [H] (hydrogen atom),337
C-H,NCc1[c]nc(C2CC2)nc1 + [H] (hydrogen atom),442
C-H,NCc1cnc([C]2CC2)nc1 + [H] (hydrogen atom),432
C-H,NCc1cnc(C2[CH]C2)nc1 + [H] (hydrogen atom),456

**NCc1cnc(CN)nc1**

bond,radicals formed,enthalpy of homolysis (kJ/mol)
C-N,[NH2] (amino radical) + [CH2]c1cnc(CN)nc1,308
C-C,[CH2]N + NCc1nc[c]cn1,407
C-C,NCc1cn[c]nc1 + [CH2]N,397
C-N,[CH2]c1ncc(CN)cn1 + [NH2] (amino radical),318
N-H,[NH]Cc1cnc(CN)nc1 + [H] (hydrogen atom),420
C-H,N[CH]c1cnc(CN)nc1 + [H] (hydrogen atom),336
C-H,NCc1[c]nc(CN)nc1 + [H] (hydrogen atom),442
C-H,N[CH]c1ncc(CN)cn1 + [H] (hydrogen atom),319
N-H,[NH]Cc1ncc(CN)cn1 + [H] (hydrogen atom),418

**NCc1cnc(Cc2ccccc2)nc1**

bond,radicals formed,enthalpy of homolysis (kJ/mol)
C-N,[NH2] (amino radical) + [CH2]c1cnc(Cc2ccccc2)nc1,308
C-C,[CH2]N + [c]1cnc(Cc2ccccc2)nc1,407
C-C,NCc1cn[c]nc1 + [CH2]c1ccccc1 (benzyl radical),377
C-C,[CH2]c1ncc(CN)cn1 + [c]1ccccc1 (phenyl radical),390
N-H,[NH]Cc1cnc(Cc2ccccc2)nc1 + [H] (hydrogen atom),420
C-H,N[CH]c1cnc(Cc2ccccc2)nc1 + [H] (hydrogen atom),336
C-H,NCc1[c]nc(Cc2ccccc2)nc1 + [H] (hydrogen atom),443
C-H,NCc1cnc([CH]c2ccccc2)nc1 + [H] (hydrogen atom),346
C-H,NCc1cnc(Cc2[c]cccc2)nc1 + [H] (hydrogen atom),473
C-H,NCc1cnc(Cc2c[c]ccc2)nc1 + [H] (hydrogen atom),470
C-H,NCc1cnc(Cc2cc[c]cc2)nc1 + [H] (hydrogen atom),472

**NCc1cnc(Cl)nc1**

bond,radicals formed,enthalpy of homolysis (kJ/mol)
C-N,[NH2] (amino radical) + [CH2]c1cnc(Cl)nc1,309
C-C,[CH2]N + Clc1nc[c]cn1,411
C-Cl,NCc1cn[c]nc1 + [Cl] (chlorine atom),392
N-H,[NH]Cc1cnc(Cl)nc1 + [H] (hydrogen atom),421
C-H,N[CH]c1cnc(Cl)nc1 + [H] (hydrogen atom),335
C-H,NCc1[c]nc(Cl)nc1 + [H] (hydrogen atom),449